Tautomeric equilibria (computed, gas phase, 298.15 K, ±1.9 kJ/mol)

tautomer A: tautomer B; ΔH (A to B) (kJ/mol); ΔG (A to B) (kJ/mol); B at equilibrium (%)
- C=C(C)C1CC=CC(=O)C1: C=C(C)C1C=CCC(O)=C1; 43; 41; <1
- C=C(C)C1CC=CC(=O)C1: C=C(C)C1C=CC=C(O)C1; 44; 44; <1
- C=C(C)C1CC=CC(=O)C1: C=C(C)C1C=CCC(=O)C1; 11; 10; 2
- C=C(C)C1CC=CC(=O)C1: C=C(C)C1C=C(O)C=CC1; 51; 51; <1
- C=CCC1CC=CC(=O)C1: C=CCC1C=CCC(O)=C1; 48; 48; <1
- C=CCC1CC=CC(=O)C1: C=CCC1C=CCC(=O)C1; 14; 13; <1
- C=CCC1CC=CC(=O)C1: C=CCC1C=C(O)C=CC1; 52; 52; <1
- C=CCC1CC=CC(=O)C1: C=CCC1C=CC=C(O)C1; 45; 45; <1
- CC#CC1CC=CC(=O)C1: CC#CC1C=CCC(=O)C1; 17; 16; <1
- CC#CC1CC=CC(=O)C1: CC#CC1C=CCC(O)=C1; 54; 53; <1
- CC#CC1CC=CC(=O)C1: CC#CC1C=CC=C(O)C1; 47; 47; <1
- CC#CC1CC=CC(=O)C1: CC#CC1C=C(O)C=CC1; 54; 54; <1
- CC(=O)C1CC=CC(=O)C1: C=C(O)C1C=CCC(=O)C1; 60; 62; <1
- CC(=O)C1CC=CC(=O)C1: C=C(O)C1=CCCC(O)=C1; 78; 82; <1
- CC(=O)C1CC=CC(=O)C1: CC(=O)C1=CC(=O)CCC1; -11; -10; 98
- CC(=O)C1CC=CC(=O)C1: C=C(O)C1C=CC=C(O)C1; 92; 95; <1